**Reaction enthalpies from bond strengths, calculated (isolated molecules, 298.15 K, bond dissociation enthalpies in kJ/mol, machine-learned potential, ±1.9 kJ/mol)**

NC(=S)CC1CO1 + bromine (BrBr) -> bromooxirane (BrC1CO1) + NC(=S)CBr
Broken: C-C in NC(=S)CC1CO1 370.2, Br-Br in bromine (BrBr) 192.5
Formed: C-Br in bromooxirane (BrC1CO1) 310.6, C-Br in NC(=S)CBr 254.5
ΔH = 562.7 - 565.1 = -2.4 kJ/mol

CC(C)CS + hydrogen peroxide (OO) -> CC(C)C(O)S + water (O)
Broken: C-H in CC(C)CS 393.6, O-O in hydrogen peroxide (OO) 209.5
Formed: C-O in CC(C)C(O)S 381.5, H-O in water (O) 496.4
ΔH = 603.1 - 877.9 = -274.8 kJ/mol

CC(N)CBr + chloromethane (CCl) -> CCC(N)CBr + hydrogen chloride (Cl)
Broken: C-H in CC(N)CBr 429.0, C-Cl in chloromethane (CCl) 349.7
Formed: C-C in CCC(N)CBr 377.6, H-Cl in hydrogen chloride (Cl) 431.1
ΔH = 778.7 - 808.7 = -30.0 kJ/mol

CC(C)CCCCCN + bromine (BrBr) -> NCCCCCBr + CC(C)Br
Broken: C-C in CC(C)CCCCCN 364.9, Br-Br in bromine (BrBr) 192.5
Formed: C-Br in NCCCCCBr 298.7, C-Br in CC(C)Br 297.8
ΔH = 557.4 - 596.5 = -39.1 kJ/mol